Isomers of C11H16N2O7S3, computed (gas phase, 298.15 K, ±1.4 kJ/mol):

{"isomer": "COC(=O)[C@@]1(S(C)(=O)=O)CO[C@@H](NN)c2sc(S(C)(=O)=O)cc21", "enthalpy_above_the_lowest_of_these_kj_per_mol": 0.0}
{"isomer": "COC(=O)[C@@]1(S(C)(=O)=O)CO[C@H](NN)c2sc(S(C)(=O)=O)cc21", "enthalpy_above_the_lowest_of_these_kj_per_mol": 1.5}